Calculated vibrations of COC(=O)[C@@H]1C[C@@H]2CCC[C@@]2(OC(=O)[C@]23OCC[C@@H]2OCS3)C1, C16H22O6S (gas phase, harmonic)

Harmonic vibrations (cm^-1): 21, 38, 54, 65, 74, 88, 105, 122, 128, 152, 163, 168, 177, 206, 224, 240, 251, 283, 298, 336, 355, 362, 381, 402, 432, 461, 481, 500, 523, 552, 575, 597, 618, 651, 674, 713, 722, 757, 765, 770, 809, 836, 838, 848, 872, 875, 906, 926, 943, 947, 954, 976, 980, 986, 1007, 1011, 1030, 1038, 1043, 1070, 1084, 1120, 1138, 1139, 1145, 1148, 1155, 1185, 1185, 1190, 1210, 1211, 1217, 1220, 1233, 1242, 1247, 1250, 1270, 1273, 1282, 1293, 1296, 1312, 1325, 1331, 1332, 1360, 1362, 1363, 1374, 1381, 1398, 1448, 1477, 1488, 1493, 1495, 1498, 1502, 1505, 1510, 1510, 1517, 1525, 1783, 1791, 2995, 3015, 3052, 3060, 3064, 3065, 3066, 3072, 3074, 3077, 3080, 3083, 3104, 3122, 3127, 3135, 3140, 3140, 3147, 3149, 3156, 3176
Zero-point energy: 234.9 kcal/mol
Entropy at 298.15 K (vibrations below 60 cm^-1 counted as 60): 626.0 J/(mol K)
Rotational constants (GHz): 0.338, 0.259, 0.201